Reaction energies (calculated, gas phase, 298.15 K, machine-learned potential, ±0.7 kcal/mol):

| reaction | reaction enthalpy (kcal/mol) |
| --- | --- |
| C#CCc1cc(S(C)=O)on1 + [H][H] (hydrogen) ⇌ C=CCc1cc(S(C)=O)on1 | -41.8 |
| C#CCc1cc(S(C)=O)on1 + ClCl (chlorine) ⇌ C#CC(Cl)c1cc(S(C)=O)on1 + Cl (hydrogen chloride) | -23.8 |
| C#CCc1cc(S(C)=O)on1 + ClCl (chlorine) ⇌ C#CCc1cc(S(=O)CCl)on1 + Cl (hydrogen chloride) | -23.4 |
| C#CCc1cc(S(C)=O)on1 + O[N+](=O)[O-] (nitric acid) ⇌ C#CCc1noc(S(C)=O)c1[N+](=O)[O-] + O (water) | -21.2 |
| C#CCc1cc(S(C)=O)on1 + C (methane) ⇌ C#CC (propyne) + Cc1cc(S(C)=O)on1 | -0.6 |
| C#CCc1cc(S(C)=O)on1 + C (methane) ⇌ C#C (acetylene) + CCc1cc(S(C)=O)on1 | 4.7 |
| C#CCc1cc(S(C)=O)on1 + ClCl (chlorine) ⇌ C#CCc1noc(S(C)=O)c1Cl + Cl (hydrogen chloride) | -22.4 |
| C#CCc1ccon1 + ClCl (chlorine) ⇌ C#CCc1nocc1Cl + Cl (hydrogen chloride) | -24.2 |
| C#CCc1ccon1 + ClCl (chlorine) ⇌ C#CC(Cl)c1ccon1 + Cl (hydrogen chloride) | -24.1 |
| C#CCc1ccon1 + C (methane) ⇌ C#C (acetylene) + CCc1ccon1 | 5.2 |
| C#CCc1ccon1 + [H][H] (hydrogen) ⇌ C=CCc1ccon1 | -41.6 |
| C#CCc1ccon1 + O[N+](=O)[O-] (nitric acid) ⇌ C#CCc1cc([N+](=O)[O-])on1 + O (water) | -20.8 |
| C#CCc1ccon1 + O[N+](=O)[O-] (nitric acid) ⇌ C#CCc1nocc1[N+](=O)[O-] + O (water) | -23.5 |
| C#CCc1ccon1 + ClCl (chlorine) ⇌ C#CCc1cc(Cl)on1 + Cl (hydrogen chloride) | -26.0 |